Conformers of CNc1cccc(O)c1 (computed, gas phase, atoms numbered as in the SMILES, hydrogens last, machine-learned potential, ±0.1 kcal/mol)

conformer: shape, energy above the lowest (kcal/mol)
1: C1-N2-C3-C4 18°; C6-C7-O8-H17 0°, 0.00
2: C1-N2-C3-C4 164°; C6-C7-O8-H17 179°, 0.23
3: C1-N2-C3-C4 17°; C6-C7-O8-H17 179°, 0.35